Computed positions (Å), relaxed molecules. Atoms in the order of the SMILES, hydrogens last

{"atoms": ["O", "C", "N", "C", "O", "C", "O", "C", "C", "C", "O", "H", "H", "H", "H", "H", "H", "H"],
 "positions": [[0.651, 1.651, -2.158], [-0.047, 1.155, -1.315], [-1.212, 1.714, -0.807], [-1.81, 0.948, 0.17], [-2.901, 1.113, 0.655], [-0.834, -0.16, 0.534], [-1.485, -1.388, 0.727], [0.141, -0.196, -0.633], [1.582, -0.447, -0.287], [1.949, -1.272, 0.858], [2.043, 0.158, 0.92], [-1.611, 2.566, -1.169], [-0.305, 0.168, 1.437], [-2.301, -1.204, 1.204], [-0.197, -0.955, -1.344], [2.271, -0.359, -1.118], [2.899, -1.788, 0.86], [1.165, -1.706, 1.466]]}

Bonds of each atom but hydrogen, with their lengths:
O1: C2 1.202
C2: O1 1.202, N3 1.388, C8 1.525
N3: C2 1.388, C4 1.378, H12 1.008
C4: N3 1.378, O5 1.205, C6 1.521
O5: C4 1.205
C6: C4 1.521, O7 1.403, C8 1.521, H13 1.097
O7: C6 1.403, H14 0.963
C8: C2 1.525, C6 1.521, C9 1.503, H15 1.094
C9: C8 1.503, C10 1.458, O11 1.427, H16 1.083
C10: C9 1.458, O11 1.434, H17 1.081, H18 1.083
O11: C9 1.427, C10 1.434

Double bonds: O1=C2, C4=O5

SMILES: O=C1NC(=O)[C@@H](O)[C@@H]1[C@@H]1CO1


{"atoms": ["C", "C", "N", "O", "C", "C", "C", "C", "S", "H", "H", "H", "H", "H", "H", "H"],
 "positions": [[-1.022, -0.276, -1.77], [0.236, -0.386, -0.967], [1.354, -0.832, -1.417], [1.267, -1.202, -2.764], [0.243, 0.049, 0.426], [-0.794, 0.6, 1.136], [-0.441, 0.918, 2.474], [0.857, 0.599, 2.751], [1.659, -0.081, 1.4], [-1.89, -0.471, -1.145], [-1.117, 0.729, -2.181], [-1.005, -0.98, -2.595], [2.152, -1.528, -2.938], [-1.771, 0.779, 0.715], [-1.116, 1.358, 3.19], [1.385, 0.727, 3.681]]}

Bonds of each atom but hydrogen, with their lengths:
C1: C2 1.496, H10 1.087, H11 1.090, H12 1.085
C2: C1 1.496, N3 1.285, C5 1.459
N3: C2 1.285, O4 1.400
O4: N3 1.400, H13 0.959
C5: C2 1.459, C6 1.372, S9 1.724
C6: C5 1.372, C7 1.420, H14 1.079
C7: C6 1.420, C8 1.365, H15 1.078
C8: C7 1.365, S9 1.712, H16 1.077
S9: C5 1.724, C8 1.712

Double bond: C2=N3
Aromatic bonds: C5:C6, C5:S9, C6:C7, C7:C8, C8:S9

SMILES: C/C(=N\O)c1cccs1